Calculated positions (Å), relaxed molecules. Atoms in the order of the SMILES, hydrogens last

O=N[C@H](CO)C[C@@H]1CO1

Bonds of each atom but hydrogen, with their lengths:
O1: N2 1.208
N2: O1 1.208, C3 1.484
C3: N2 1.484, C4 1.537, C6 1.524, H10 1.091
C4: C3 1.537, O5 1.407, H11 1.093, H12 1.088
O5: C4 1.407, H13 0.964
C6: C3 1.524, C7 1.501, H14 1.091, H15 1.092
C7: C6 1.501, C8 1.460, O9 1.442, H16 1.082
C8: C7 1.460, O9 1.433, H17 1.081, H18 1.082
O9: C7 1.442, C8 1.433

C3 [C@H]: H10, C4, C6 anticlockwise seen from N2

atom x y z
O1 -0.115 0.164 3.360
N2 -0.184 0.544 2.215
C3 -0.120 -0.561 1.227
C4 1.364 -0.704 0.853
O5 1.544 -1.574 -0.238
C6 -1.005 -0.200 0.040
C7 -0.501 0.965 -0.762
C8 -0.708 1.025 -2.206
O9 0.576 0.673 -1.675
H10 -0.466 -1.476 1.709
H11 1.784 0.284 0.647
H12 1.893 -1.127 1.704
H13 1.356 -1.060 -1.032
H14 -1.076 -1.072 -0.611
H15 -2.012 0.025 0.398
H16 -0.361 1.896 -0.228
H17 -0.737 1.983 -2.707
H18 -1.235 0.214 -2.692

NC[C@H]1CC[C@H]1CCl

Bonds of each atom but hydrogen, with their lengths:
N1: C2 1.463, H9 1.011, H10 1.012
C2: N1 1.463, C3 1.510, H11 1.098, H12 1.092
C3: C2 1.510, C4 1.543, C6 1.557, H13 1.094
C4: C3 1.543, C5 1.546, H14 1.088, H15 1.091
C5: C4 1.546, C6 1.547, H16 1.088, H17 1.089
C6: C3 1.557, C5 1.547, C7 1.507, H18 1.087
C7: C6 1.507, Cl8 1.793, H19 1.088, H20 1.086
Cl8: C7 1.793

atom x y z
N1 2.278 0.661 0.720
C2 1.416 -0.521 0.686
C3 0.469 -0.438 -0.487
C4 -0.676 -1.466 -0.602
C5 -1.582 -0.334 -1.138
C6 -0.591 0.701 -0.554
C7 -0.994 1.210 0.806
Cl8 -2.388 2.329 0.668
H9 2.922 0.612 1.498
H10 2.841 0.702 -0.120
H11 1.968 -1.468 0.626
H12 0.850 -0.548 1.619
H13 1.046 -0.426 -1.416
H14 -0.515 -2.332 -1.240
H15 -0.998 -1.811 0.382
H16 -1.592 -0.308 -2.226
H17 -2.607 -0.284 -0.773
H18 -0.341 1.546 -1.191
H19 -1.318 0.408 1.466
H20 -0.186 1.765 1.274

Clc1ccc([C@H]2CC[C@H]2c2ccccc2)cc1

Bonds of each atom but hydrogen, with their lengths:
Cl1: C2 1.733
C2: Cl1 1.733, C3 1.388, C17 1.388
C3: C2 1.388, C4 1.390, H18 1.080
C4: C3 1.390, C5 1.396, H19 1.082
C5: C4 1.396, C6 1.495, C16 1.396
C6: C5 1.495, C7 1.543, C9 1.582, H20 1.092
C7: C6 1.543, C8 1.542, H21 1.088, H22 1.089
C8: C7 1.542, C9 1.544, H23 1.089, H24 1.087
C9: C6 1.582, C8 1.544, C10 1.501, H25 1.090
C10: C9 1.501, C11 1.395, C15 1.399
C11: C10 1.395, C12 1.393, H26 1.081
C12: C11 1.393, C13 1.388, H27 1.081
C13: C12 1.388, C14 1.393, H28 1.081
C14: C13 1.393, C15 1.387, H29 1.080
C15: C10 1.399, C14 1.387, H30 1.082
C16: C5 1.396, C17 1.390, H31 1.082
C17: C2 1.388, C16 1.390, H32 1.079

atom x y z
Cl1 -0.398 -3.961 -3.295
C2 -0.116 -2.393 -2.614
C3 1.104 -1.766 -2.823
C4 1.315 -0.507 -2.274
C5 0.332 0.135 -1.518
C6 0.625 1.462 -0.894
C7 -0.477 2.517 -0.663
C8 0.247 2.925 0.636
C9 0.953 1.552 0.651
C10 0.309 0.463 1.459
C11 -0.947 0.583 2.053
C12 -1.524 -0.490 2.728
C13 -0.853 -1.702 2.820
C14 0.405 -1.835 2.237
C15 0.975 -0.763 1.566
C16 -0.884 -0.523 -1.328
C17 -1.116 -1.781 -1.871
H18 1.869 -2.254 -3.408
H19 2.265 -0.014 -2.436
H20 1.455 1.930 -1.427
H21 -0.613 3.269 -1.437
H22 -1.438 2.051 -0.450
H23 0.969 3.719 0.451
H24 -0.355 3.199 1.499
H25 2.021 1.571 0.869
H26 -1.489 1.516 1.992
H27 -2.498 -0.374 3.183
H28 -1.301 -2.535 3.344
H29 0.937 -2.773 2.302
H30 1.949 -0.874 1.107
H31 -1.664 -0.061 -0.738
H32 -2.058 -2.285 -1.719

C=C[C@H](S/C=C/B(O)O)c1ccc(C)cc1

Bonds of each atom but hydrogen, with their lengths:
C1: C2 1.332, H17 1.081, H18 1.080
C2: C1 1.332, C3 1.500, H19 1.084
C3: C2 1.500, S4 1.837, C10 1.507, H20 1.090
S4: C3 1.837, C5 1.743
C5: S4 1.743, C6 1.342, H21 1.086
C6: C5 1.342, B7 1.561, H22 1.088
B7: C6 1.561, O8 1.365, O9 1.364
O8: B7 1.365, H23 0.956
O9: B7 1.364, H24 0.956
C10: C3 1.507, C11 1.390, C16 1.396
C11: C10 1.390, C12 1.393, H25 1.083
C12: C11 1.393, C13 1.391, H26 1.082
C13: C12 1.391, C14 1.502, C15 1.398
C14: C13 1.502, H27 1.088, H28 1.091, H29 1.089
C15: C13 1.398, C16 1.387, H30 1.082
C16: C10 1.396, C15 1.387, H31 1.083

C3 [C@H]: H20, S4, C10 anticlockwise seen from C2
C5=C6 E: S4 and B7 on opposite sides

atom x y z
C1 3.317 -1.448 -2.501
C2 2.809 -0.814 -1.446
C3 1.386 -0.344 -1.374
S4 1.456 1.488 -1.487
C5 -0.192 1.921 -1.121
C6 -0.719 3.137 -1.333
B7 -2.191 3.497 -0.957
O8 -2.792 4.632 -1.418
O9 -2.979 2.717 -0.163
C10 0.684 -0.822 -0.129
C11 -0.401 -1.685 -0.235
C12 -1.056 -2.149 0.904
C13 -0.644 -1.759 2.174
C14 -1.365 -2.233 3.404
C15 0.447 -0.891 2.275
C16 1.100 -0.426 1.143
H17 2.713 -1.654 -3.374
H18 4.346 -1.776 -2.516
H19 3.425 -0.608 -0.578
H20 0.848 -0.706 -2.250
H21 -0.773 1.121 -0.671
H22 -0.087 3.882 -1.812
H23 -2.223 5.143 -1.991
H24 -2.518 1.962 0.199
H25 -0.739 -2.002 -1.214
H26 -1.898 -2.821 0.798
H27 -1.918 -3.149 3.206
H28 -2.077 -1.482 3.749
H29 -0.666 -2.422 4.218
H30 0.785 -0.575 3.253
H31 1.929 0.264 1.245

C=Cc1cccc(/C=C/Br)c1

Bonds of each atom but hydrogen, with their lengths:
C1: C2 1.337, H12 1.079, H13 1.081
C2: C1 1.337, C3 1.469, H14 1.083
C3: C2 1.469, C4 1.394, C11 1.399
C4: C3 1.394, C5 1.392, H15 1.083
C5: C4 1.392, C6 1.383, H16 1.081
C6: C5 1.383, C7 1.402, H17 1.081
C7: C6 1.402, C8 1.467, C11 1.392
C8: C7 1.467, C9 1.333, H18 1.083
C9: C8 1.333, Br10 1.880, H19 1.078
Br10: C9 1.880
C11: C3 1.399, C7 1.392, H20 1.083

C8=C9 E: C7 and Br10 on opposite sides

atom x y z
C1 1.439 -2.958 1.082
C2 1.579 -2.254 -0.046
C3 0.902 -0.994 -0.382
C4 1.178 -0.385 -1.605
C5 0.555 0.808 -1.961
C6 -0.348 1.409 -1.103
C7 -0.645 0.819 0.134
C8 -1.590 1.402 1.092
C9 -2.271 2.534 0.912
Br10 -3.462 3.198 2.206
C11 -0.013 -0.374 0.475
H12 1.986 -3.877 1.226
H13 0.784 -2.646 1.883
H14 2.254 -2.627 -0.807
H15 1.884 -0.851 -2.281
H16 0.779 1.268 -2.913
H17 -0.824 2.335 -1.395
H18 -1.734 0.854 2.015
H19 -2.209 3.160 0.037
H20 -0.246 -0.826 1.431

CC(=O)OCC(=O)O/N=C/c1ccncc1

Bonds of each atom but hydrogen, with their lengths:
C1: C2 1.495, H17 1.083, H18 1.086, H19 1.089
C2: C1 1.495, O3 1.201, O4 1.356
O3: C2 1.201
O4: C2 1.356, C5 1.413
C5: O4 1.413, C6 1.518, H20 1.086, H21 1.086
C6: C5 1.518, O7 1.190, O8 1.369
O7: C6 1.190
O8: C6 1.369, N9 1.408
N9: O8 1.408, C10 1.277
C10: N9 1.277, C11 1.463, H22 1.086
C11: C10 1.463, C12 1.391, C16 1.394
C12: C11 1.391, C13 1.391, H23 1.081
C13: C12 1.391, N14 1.331, H24 1.084
N14: C13 1.331, C15 1.340
C15: N14 1.340, C16 1.386, H25 1.081
C16: C11 1.394, C15 1.386, H26 1.080

N9=C10 E: O8 and C11 on opposite sides

atom x y z
C1 0.942 -3.787 3.924
C2 0.389 -2.942 2.821
O3 -0.618 -3.150 2.200
O4 1.188 -1.871 2.588
C5 0.813 -1.101 1.464
C6 1.207 -1.843 0.200
O7 1.750 -2.902 0.172
O8 0.911 -1.233 -0.989
N9 0.331 0.039 -0.822
C10 0.047 0.525 -1.968
C11 -0.562 1.851 -2.075
C12 -0.887 2.349 -3.333
C13 -1.468 3.610 -3.425
N14 -1.736 4.379 -2.372
C15 -1.419 3.888 -1.166
C16 -0.839 2.646 -0.964
H17 0.209 -4.531 4.210
H18 1.217 -3.169 4.774
H19 1.844 -4.277 3.560
H20 -0.254 -0.900 1.454
H21 1.355 -0.162 1.529
H22 0.253 -0.041 -2.872
H23 -0.693 1.771 -4.226
H24 -1.730 4.018 -4.394
H25 -1.644 4.527 -0.323
H26 -0.606 2.302 0.033